## Conformers (computed, gas phase, atoms numbered as in the SMILES, hydrogens last, ±0.1 kcal/mol)

### CC(=O)O[C@H]1CCC[C@@H](C#N)N1

conformer: shape | ΔE (kcal/mol)
1: C1-C2-O4-C5 -179°; C2-O4-C5-C6 169°; O4 on C5 equatorial; C10 on C9 equatorial; hydrogen bond N12-H···O3 2.27 Å | 0.00
2: C1-C2-O4-C5 180°; C2-O4-C5-C6 82°; O4 on C5 equatorial; C10 on C9 equatorial | 1.76
3: C1-C2-O4-C5 179°; C2-O4-C5-C6 -70°; O4 on C5 equatorial; C10 on C9 equatorial; hydrogen bond N12-H···O3 2.17 Å | 2.88
4: C1-C2-O4-C5 179°; C2-O4-C5-C6 81° | 2.92
5: C1-C2-O4-C5 180°; C2-O4-C5-C6 83°; O4 on C5 axial; C10 on C9 axial | 3.21

### CC(=O)O[C@H]1CCC[C@@H](C(C)(C)C)N1

1: C1-C2-O4-C5 -180°; C2-O4-C5-C6 170°; C8-C9-C10-C11 -178°; O4 on C5 equatorial; C10 on C9 equatorial; hydrogen bond N14-H···O3 2.24 Å | 0.00
2: C1-C2-O4-C5 -179°; C2-O4-C5-C6 83°; C8-C9-C10-C11 61°; O4 on C5 equatorial; C10 on C9 equatorial | 1.98
3: C1-C2-O4-C5 179°; C2-O4-C5-C6 82°; C8-C9-C10-C11 -63°; O4 on C5 equatorial; C10 on C9 equatorial | 2.18
4: C1-C2-O4-C5 -179°; C2-O4-C5-C6 -71°; C8-C9-C10-C11 67°; O4 on C5 equatorial; C10 on C9 equatorial; hydrogen bond N14-H···O3 2.19 Å | 2.74
5: C1-C2-O4-C5 177°; C2-O4-C5-C6 81°; C8-C9-C10-C11 180° | 5.50

### CC(=O)O[C@H]1CCC[C@H](C(C)=O)N1

1: C1-C2-O4-C5 -180°; C2-O4-C5-C6 171°; C8-C9-C10-C11 -91°; O4 on C5 axial; C10 on C9 equatorial; hydrogen bond N13-H···O3 2.30 Å | 0.00
2: C1-C2-O4-C5 -180°; C2-O4-C5-C6 171°; C8-C9-C10-C11 -161°; O4 on C5 axial; C10 on C9 equatorial; hydrogen bond N13-H···O3 2.28 Å | 0.52
3: C1-C2-O4-C5 178°; C2-O4-C5-C6 83°; C8-C9-C10-C11 44°; O4 on C5 axial; C10 on C9 equatorial | 0.77
4: C1-C2-O4-C5 178°; C2-O4-C5-C6 83°; C8-C9-C10-C11 -160°; O4 on C5 axial; C10 on C9 equatorial | 2.70

### CC(=O)O[C@H]1CCC[C@H](C)N1

1: C1-C2-O4-C5 179°; C2-O4-C5-C6 169°; O4 on C5 axial; C10 on C9 equatorial | 0.00
2: C1-C2-O4-C5 179°; C2-O4-C5-C6 82°; O4 on C5 axial; C10 on C9 equatorial | 1.64